## Conformers (calculated, gas phase, atoms numbered as in the SMILES, hydrogens last, machine-learned potential, ±0.4 kJ/mol)

### C=C/C(=C/c1ccco1)C1CC1

| conformer | shape | relative energy (kJ/mol) |
| --- | --- | --- |
| 1 | C1-C2-C3-C4 174°; C3-C4-C5-C6 17°; C2-C3-C10-C11 -130° | 0.00 |
| 2 | C1-C2-C3-C4 -174°; C3-C4-C5-C6 167°; C2-C3-C10-C11 130° | 3.67 |
| 3 | C1-C2-C3-C4 41°; C3-C4-C5-C6 15°; C2-C3-C10-C11 9° | 7.97 |

### C=C/C(=C\c1ccco1)C1CC1

| conformer | shape | relative energy (kJ/mol) |
| --- | --- | --- |
| 1 | C1-C2-C3-C4 177°; C3-C4-C5-C6 178°; C2-C3-C10-C11 153° | 0.00 |
| 2 | C1-C2-C3-C4 -172°; C3-C4-C5-C6 27°; C2-C3-C10-C11 145° | 2.99 |
| 3 | C1-C2-C3-C4 -55°; C3-C4-C5-C6 -2°; C2-C3-C10-C11 153° | 17.42 |
| 4 | C1-C2-C3-C4 -55°; C3-C4-C5-C6 -6°; C2-C3-C10-C11 -79° | 19.52 |
| 5 | C1-C2-C3-C4 49°; C3-C4-C5-C6 -176°; C2-C3-C10-C11 147° | 21.85 |